Calculated positions (Å), relaxed molecules. Atoms in the order of the SMILES, hydrogens last

{"atoms": ["N", "C", "C", "C", "C", "C", "C", "C", "C", "O", "H", "H", "H", "H", "H", "H", "H", "H", "H", "H", "H", "H", "H"],
 "positions": [[1.692, 0.06, 1.498], [0.998, -0.697, 0.459], [1.871, -0.731, -0.763], [1.555, -0.147, -1.921], [0.291, 0.631, -2.139], [-0.372, 0.997, -0.818], [-0.423, -0.221, 0.098], [-1.231, 0.064, 1.329], [-2.588, -0.45, 1.505], [-1.484, -1.053, 2.19], [1.199, 0.006, 2.379], [1.781, 1.035, 1.242], [0.908, -1.716, 0.845], [2.818, -1.246, -0.656], [2.239, -0.23, -2.757], [-0.401, 0.041, -2.748], [0.509, 1.531, -2.718], [-1.375, 1.391, -0.986], [0.203, 1.791, -0.33], [-0.909, -1.042, -0.44], [-0.972, 0.971, 1.866], [-3.286, 0.074, 2.145], [-3.022, -1.059, 0.723]]}

Bonds of each atom but hydrogen, with their lengths:
N1: C2 1.461, H11 1.011, H12 1.012
C2: N1 1.461, C3 1.502, C7 1.541, H13 1.093
C3: C2 1.502, C4 1.335, H14 1.083
C4: C3 1.335, C5 1.500, H15 1.083
C5: C4 1.500, C6 1.523, H16 1.094, H17 1.092
C6: C5 1.523, C7 1.525, H18 1.091, H19 1.095
C7: C2 1.541, C6 1.525, C8 1.500, H20 1.095
C8: C7 1.500, C9 1.462, O10 1.433, H21 1.085
C9: C8 1.462, O10 1.432, H22 1.082, H23 1.082
O10: C8 1.433, C9 1.432

Double bond: C3=C4

SMILES: N[C@@H]1C=CCC[C@@H]1[C@H]1CO1

{"atoms": ["N", "C", "C", "C", "C", "C", "C", "O", "O", "C", "C", "O", "C", "C", "H", "H", "H", "H", "H", "H", "H", "H", "H", "H", "H"],
 "positions": [[1.698, -2.232, -3.214], [1.024, -1.452, -2.277], [-0.248, -1.816, -1.828], [-0.89, -1.062, -0.857], [-0.29, 0.068, -0.3], [-0.987, 0.812, 0.799], [-0.67, 2.298, 0.917], [-0.403, 3.073, 0.048], [-0.766, 2.668, 2.216], [-1.064, 1.532, 3.042], [-0.694, 0.313, 2.218], [0.68, 0.067, 2.419], [0.98, 0.426, -0.75], [1.629, -0.323, -1.723], [1.098, -2.777, -3.811], [2.396, -1.738, -3.743], [-0.733, -2.689, -2.244], [-1.879, -1.358, -0.528], [-2.071, 0.756, 0.645], [-2.127, 1.546, 3.287], [-0.468, 1.608, 3.945], [-1.294, -0.559, 2.483], [1.004, -0.449, 1.673], [1.462, 1.31, -0.356], [2.614, -0.026, -2.06]]}

Bonds of each atom but hydrogen, with their lengths:
N1: C2 1.393, H15 1.007, H16 1.006
C2: N1 1.393, C3 1.397, C14 1.396
C3: C2 1.397, C4 1.387, H17 1.082
C4: C3 1.387, C5 1.395, H18 1.084
C5: C4 1.395, C6 1.499, C13 1.394
C6: C5 1.499, C7 1.524, C11 1.532, H19 1.096
C7: C6 1.524, O8 1.195, O9 1.354
O8: C7 1.195
O9: C7 1.354, C10 1.436
C10: O9 1.436, C11 1.517, H20 1.091, H21 1.085
C11: C6 1.532, C10 1.517, O12 1.410, H22 1.091
O12: C11 1.410, H23 0.963
C13: C5 1.394, C14 1.389, H24 1.081
C14: C2 1.396, C13 1.389, H25 1.083

Double bond: C7=O8
Aromatic bonds: C2:C3, C2:C14, C3:C4, C4:C5, C5:C13, C13:C14

SMILES: Nc1ccc([C@@H]2C(=O)OC[C@@H]2O)cc1

{"atoms": ["C", "C", "C", "C", "Si", "C", "C", "C", "C", "C", "C", "H", "H", "H", "H", "H", "H", "H", "H", "H", "H", "H", "H", "H", "H"],
 "positions": [[0.582, 2.973, -1.595], [-0.242, 1.968, -2.089], [-0.877, 1.096, -1.211], [-0.701, 1.207, 0.173], [-1.485, -0.016, 1.343], [-0.371, -1.496, 1.626], [-0.128, -2.285, 0.361], [0.956, -1.85, -0.584], [1.115, -3.118, 0.215], [0.127, 2.23, 0.65], [0.766, 3.105, -0.222], [1.077, 3.652, -2.275], [-0.392, 1.865, -3.155], [-1.517, 0.319, -1.61], [-1.761, 0.663, 2.629], [-2.759, -0.485, 0.751], [0.585, -1.145, 2.027], [-0.813, -2.135, 2.396], [-1.018, -2.691, -0.103], [1.546, -0.993, -0.292], [0.782, -1.938, -1.646], [1.043, -4.057, -0.312], [1.813, -3.107, 1.039], [0.272, 2.349, 1.717], [1.4, 3.888, 0.166]]}

Bonds of each atom but hydrogen, with their lengths:
C1: C2 1.390, C11 1.392, H12 1.081
C2: C1 1.390, C3 1.391, H13 1.081
C3: C2 1.391, C4 1.400, H14 1.083
C4: C3 1.400, Si5 1.865, C10 1.400
Si5: C4 1.865, C6 1.874, H15 1.480, H16 1.481
C6: Si5 1.874, C7 1.511, H17 1.095, H18 1.094
C7: C6 1.511, C8 1.502, C9 1.503, H19 1.083
C8: C7 1.502, C9 1.507, H20 1.081, H21 1.080
C9: C7 1.503, C8 1.507, H22 1.079, H23 1.080
C10: C4 1.400, C11 1.391, H24 1.083
C11: C1 1.392, C10 1.391, H25 1.080

Aromatic bonds: C1:C2, C1:C11, C2:C3, C3:C4, C4:C10, C10:C11

SMILES: c1ccc([SiH2]CC2CC2)cc1

{"atoms": ["O", "C", "C", "C", "C", "C", "C", "C", "C", "C", "C", "C", "C", "H", "H", "H", "H", "H", "H", "H", "H", "H", "H", "H", "H"],
 "positions": [[2.524, -0.323, -2.233], [2.427, -1.085, -1.044], [2.201, -0.206, 0.183], [0.899, 0.544, 0.102], [0.891, 1.846, -0.344], [-0.31, 2.572, -0.495], [-1.508, 1.985, -0.191], [-1.552, 0.648, 0.277], [-2.785, 0.032, 0.607], [-2.828, -1.259, 1.059], [-1.633, -1.995, 1.199], [-0.424, -1.424, 0.888], [-0.344, -0.087, 0.421], [1.72, 0.197, -2.312], [1.627, -1.828, -1.129], [3.373, -1.615, -0.951], [2.243, -0.824, 1.082], [3.021, 0.51, 0.242], [1.833, 2.325, -0.58], [-0.276, 3.592, -0.848], [-2.437, 2.531, -0.299], [-3.695, 0.608, 0.496], [-3.775, -1.718, 1.31], [-1.669, -3.014, 1.556], [0.479, -2.005, 1.004]]}

Bonds of each atom but hydrogen, with their lengths:
O1: C2 1.416, H14 0.961
C2: O1 1.416, C3 1.526, H15 1.095, H16 1.088
C3: C2 1.526, C4 1.505, H17 1.092, H18 1.090
C4: C3 1.505, C5 1.376, C13 1.430
C5: C4 1.376, C6 1.411, H19 1.083
C6: C5 1.411, C7 1.368, H20 1.080
C7: C6 1.368, C8 1.417, H21 1.083
C8: C7 1.417, C9 1.417, C13 1.421
C9: C8 1.417, C10 1.369, H22 1.083
C10: C9 1.369, C11 1.410, H23 1.082
C11: C10 1.410, C12 1.373, H24 1.080
C12: C11 1.373, C13 1.418, H25 1.080
C13: C4 1.430, C8 1.421, C12 1.418

Aromatic bonds: C4:C5, C4:C13, C5:C6, C6:C7, C7:C8, C8:C9, C8:C13, C9:C10, C10:C11, C11:C12, C12:C13

SMILES: OCCc1cccc2ccccc12